Computed bond dissociation enthalpies (isolated molecules, 298.15 K, some bonds left out, from a machine-learned potential, ±0.6 kcal/mol)

O=[N+]([O-])c1c[nH]c(-c2ccccc2)n1

bond	radicals formed	bond dissociation enthalpy (kcal/mol)
C-N	O=[N+][O-] + [c]1c[nH]c(-c2ccccc2)n1	76.3
N-H	O=[N+]([O-])C1=C[N]C(c2ccccc2)=N1 + [H]	91.6
C-H	O=[N+]([O-])c1c[nH]c(-c2[c]cccc2)n1 + [H]	111.4
C-H	O=[N+]([O-])c1c[nH]c(-c2c[c]ccc2)n1 + [H]	113.1
C-H	O=[N+]([O-])c1c[nH]c(-c2cc[c]cc2)n1 + [H]	113.2
C-H	O=[N+]([O-])c1[c][nH]c(-c2ccccc2)n1 + [H]	122.8
C-C	O=[N+]([O-])c1c[nH][c]n1 + [c]1ccccc1	126.4

CC(C)CC(N)(C#N)c1ccncc1

bond	radicals formed	bond dissociation enthalpy (kcal/mol)
C-C	[CH2]C(C)C + N#C[C](N)c1ccncc1	65.2
C-N	CC(C)C[C](C#N)c1ccncc1 + [NH2]	67.5
C-C	CC(C)C[C](N)C#N + [c]1ccncc1	83.9
C-C	[CH3] + C[CH]CC(N)(C#N)c1ccncc1	86.6
C-C	C[CH]C + [CH2]C(N)(C#N)c1ccncc1	89.0
C-H	C[C](C)CC(N)(C#N)c1ccncc1 + [H]	94.9
C-C	CC(C)C[C](N)c1ccncc1 + [C]#N	96.9
C-H	CC(C)[CH]C(N)(C#N)c1ccncc1 + [H]	98.9
C-H	[CH2]C(C)CC(N)(C#N)c1ccncc1 + [H]	101.4
N-H	CC(C)CC([NH])(C#N)c1ccncc1 + [H]	103.3
C-H	CC(C)CC(N)(C#N)c1c[c]ncc1 + [H]	107.7
C-H	CC(C)CC(N)(C#N)c1[c]cncc1 + [H]	114.0

CC(C)C1CSC(C=O)C1S(C)(=O)=O

bond	radicals formed	bond dissociation enthalpy (kcal/mol)
C-S	CC(C)C1[CH]C(C=O)SC1 + C[S](=O)=O	70.1
C-S	CC(C)C1CSC(C=O)C1[S](=O)=O + [CH3]	72.0
C-C	CC(C)C1CS[CH]C1S(C)(=O)=O + [CH]=O	73.8
C-H	CC(C)C1CS[C](C=O)C1S(C)(=O)=O + [H]	77.9
C-C	C[CH]C + CS(=O)(=O)C1[CH]CSC1C=O	86.2
C-C	[CH3] + C[CH]C1CSC(C=O)C1S(C)(=O)=O	87.8
C-H	CC(C)C1CSC([C]=O)C1S(C)(=O)=O + [H]	93.2
C-H	CC(C)C1[CH]SC(C=O)C1S(C)(=O)=O + [H]	93.8
C-H	CC(C)[C]1CSC(C=O)C1S(C)(=O)=O + [H]	94.3
C-H	C[C](C)C1CSC(C=O)C1S(C)(=O)=O + [H]	95.8
C-H	CC(C)C1CSC(C=O)[C]1S(C)(=O)=O + [H]	96.8
C-H	[CH2]C(C)C1CSC(C=O)C1S(C)(=O)=O + [H]	102.9
C-H	[CH2]S(=O)(=O)C1C(C=O)SCC1C(C)C + [H]	104.1

N#Cc1nc([N+](=O)[O-])c[nH]1

bond	radicals formed	bond dissociation enthalpy (kcal/mol)
C-N	N#Cc1n[c]c[nH]1 + O=[N+][O-]	73.4
N-H	N#CC1=NC([N+](=O)[O-])=C[N]1 + [H]	100.8
C-H	N#Cc1nc([N+](=O)[O-])[c][nH]1 + [H]	123.5
C-C	[C]#N + O=[N+]([O-])c1c[nH][c]n1	132.9

CCCNC(=O)CCO

bond	radicals formed	bond dissociation enthalpy (kcal/mol)
C-C	[CH2]C + [CH2]NC(=O)CCO	83.1
C-C	[CH2]C(=O)NCCC + [CH2]O	86.2
C-C	[CH3] + [CH2]CNC(=O)CCO	90.4
C-C	CCCN[C]=O + [CH2]CO	90.8
C-H	CC[CH]NC(=O)CCO + [H]	93.7
C-H	CCCNC(=O)C[CH]O + [H]	93.7
C-H	CCCNC(=O)[CH]CO + [H]	96.2
C-N	[CH2]CC + [NH]C(=O)CCO	97.5
C-O	[CH2]CC(=O)NCCC + [OH]	97.5
C-N	CCC[NH] + O=[C]CCO	98.4
C-H	C[CH]CNC(=O)CCO + [H]	99.7
C-H	[CH2]CCNC(=O)CCO + [H]	101.5
O-H	CCCNC(=O)CC[O] + [H]	107.0
N-H	CCC[N]C(=O)CCO + [H]	108.6

C=CS(=O)(=O)CCC(=O)OC

bond	radicals formed	bond dissociation enthalpy (kcal/mol)
C-S	C=C[S](=O)=O + [CH2]CC(=O)OC	72.1
C-S	[CH]=C + COC(=O)CC[S](=O)=O	79.5
C-O	C=CS(=O)(=O)CCC([O])=O + [CH3]	88.9
C-C	[CH2]S(=O)(=O)C=C + [CH2]C(=O)OC	89.1
C-C	[CH2]CS(=O)(=O)C=C + CO[C]=O	93.2
C-H	C=CS(=O)(=O)C[CH]C(=O)OC + [H]	95.0
C-H	[CH2]OC(=O)CCS(=O)(=O)C=C + [H]	100.0
C-H	C=CS(=O)(=O)[CH]CC(=O)OC + [H]	100.3
C-O	C=CS(=O)(=O)CC[C]=O + C[O]	101.1
C-H	[CH]=CS(=O)(=O)CCC(=O)OC + [H]	111.0
C-H	C=[C]S(=O)(=O)CCC(=O)OC + [H]	111.7

C=CC(NC=Cc1ccc(OC)cc1)B(O)O

bond	radicals formed	bond dissociation enthalpy (kcal/mol)
C-N	C=C[CH]B(O)O + COc1ccc(C=C[NH])cc1	47.7
C-O	C=CC(NC=Cc1ccc([O])cc1)B(O)O + [CH3]	58.6
C-H	C=C[C](NC=Cc1ccc(OC)cc1)B(O)O + [H]	73.1
N-H	C=CC([N]C=Cc1ccc(OC)cc1)B(O)O + [H]	77.9
C-B	C=C[CH]NC=Cc1ccc(OC)cc1 + O[B]O	80.6
C-C	[CH]=C + COc1ccc(C=CN[CH]B(O)O)cc1	80.8
C-H	[CH2]Oc1ccc(C=CNC(C=C)B(O)O)cc1 + [H]	98.5
C-N	C=CC([NH])B(O)O + [CH]=Cc1ccc(OC)cc1	99.0
C-O	C=CC(NC=Cc1cc[c]cc1)B(O)O + C[O]	102.3
C-H	C=CC(NC=[C]c1ccc(OC)cc1)B(O)O + [H]	104.5
C-H	C=CC(N[C]=Cc1ccc(OC)cc1)B(O)O + [H]	106.7
C-H	C=[C]C(NC=Cc1ccc(OC)cc1)B(O)O + [H]	109.0
C-H	C=CC(NC=Cc1[c]cc(OC)cc1)B(O)O + [H]	112.2
C-H	[CH]=CC(NC=Cc1ccc(OC)cc1)B(O)O + [H]	112.2
C-H	C=CC(NC=Cc1c[c]c(OC)cc1)B(O)O + [H]	113.1
C-C	[CH]=CNC(C=C)B(O)O + COc1cc[c]cc1	119.5
B-O	C=CC([B]O)NC=Cc1ccc(OC)cc1 + [OH]	151.8